## Computed enthalpies of isomers (gas phase, 298.15 K, from a machine-learned potential, ±0.9 kJ/mol)

### C8H14O2

isomer	relative enthalpy (kJ/mol)
CC[C@H]1CO[C@@H](C(C)=O)C1	0
CC[C@H]1CO[C@H](C(C)=O)C1	0

### C2H4N4O

isomer	relative enthalpy (kJ/mol)
Nc1nnc(O)[nH]1	0
OCc1nn[nH]n1	114
OCc1nnn[nH]1	115
OCn1cnnn1	127
COc1nnn[nH]1	141
ONc1ncn[nH]1	151
NNc1ncon1	171

### C4H8O4

isomer	relative enthalpy (kJ/mol)
C[C@H](O)[C@@H](O)C(=O)O	0
C[C@H](O)[C@H](O)C(=O)O	4

### C10H19N3

isomer	relative enthalpy (kJ/mol)
C1CN[C@]23NCC[C@H]2CCN[C@H]3C1	0
C1CN[C@]23NCC[C@H]2CCN[C@@H]3C1	9
C1CN[C@]23NCC[C@@H]2CCN[C@@H]3C1	17
C1CN[C@]23NCC[C@@H]2CCN[C@H]3C1	90